Relaxed molecules, calculated positions (Å). Atoms in the order of the SMILES, hydrogens last

# C=CC[C@@H]1NC(=O)[C@@H]1[C@@H]1CO1

C1: at (2.998, -1.487, 0.094)
C2: at (2.428, -0.518, 0.811)
C3: at (1.295, 0.328, 0.319)
C4: at (0.020, -0.005, 1.076)
N5: at (-0.512, -1.344, 0.807)
C6: at (-1.681, -0.925, 0.243)
O7: at (-2.610, -1.504, -0.257)
C8: at (-1.328, 0.551, 0.518)
C9: at (-1.289, 1.452, -0.675)
C10: at (-2.211, 1.256, -1.794)
O11: at (-0.833, 0.869, -1.897)
H12: at (2.684, -1.689, -0.921)
H13: at (3.796, -2.091, 0.500)
H14: at (2.766, -0.341, 1.826)
H15: at (1.137, 0.166, -0.746)
H16: at (1.521, 1.387, 0.471)
H17: at (0.151, 0.176, 2.144)
H18: at (-0.078, -2.251, 0.842)
H19: at (-1.961, 0.984, 1.293)
H20: at (-0.904, 2.451, -0.501)
H21: at (-2.486, 2.105, -2.405)
H22: at (-2.905, 0.427, -1.750)

Bonds of each atom but hydrogen, with their lengths:
C1: C2 1.333, H12 1.081, H13 1.080
C2: C1 1.333, C3 1.497, H14 1.084
C3: C2 1.497, C4 1.520, H15 1.089, H16 1.093
C4: C3 1.520, N5 1.466, C8 1.561, H17 1.091
N5: C4 1.466, C6 1.364, H18 1.006
C6: N5 1.364, O7 1.203, C8 1.542
O7: C6 1.203
C8: C4 1.561, C6 1.542, C9 1.496, H19 1.090
C9: C8 1.496, C10 1.463, O11 1.429, H20 1.085
C10: C9 1.463, O11 1.435, H21 1.082, H22 1.082
O11: C9 1.429, C10 1.435

# CC(=O)[C@@H]1CC[C@@H](B(O)O)C1

C1: at (-0.048, -2.666, -2.002)
C2: at (0.595, -1.920, -0.861)
O3: at (0.988, -2.495, 0.132)
C4: at (0.668, -0.412, -1.009)
C5: at (1.773, 0.231, -0.152)
C6: at (1.062, 1.233, 0.766)
C7: at (-0.339, 0.625, 0.957)
B8: at (-1.367, 1.635, 1.587)
O9: at (-1.806, 2.680, 0.829)
O10: at (-1.831, 1.553, 2.872)
C11: at (-0.665, 0.182, -0.474)
H12: at (-0.225, -3.700, -1.727)
H13: at (-0.981, -2.186, -2.297)
H14: at (0.618, -2.627, -2.867)
H15: at (0.777, -0.181, -2.070)
H16: at (2.540, 0.701, -0.765)
H17: at (2.245, -0.547, 0.448)
H18: at (1.593, 1.391, 1.704)
H19: at (0.962, 2.201, 0.271)
H20: at (-0.232, -0.271, 1.579)
H21: at (-2.401, 3.248, 1.322)
H22: at (-1.490, 0.794, 3.343)
H23: at (-0.945, 1.053, -1.067)
H24: at (-1.493, -0.528, -0.522)

Bonds of each atom but hydrogen, with their lengths:
C1: C2 1.507, H12 1.084, H13 1.090, H14 1.092
C2: C1 1.507, O3 1.213, C4 1.517
O3: C2 1.213
C4: C2 1.517, C5 1.539, C11 1.554, H15 1.091
C5: C4 1.539, C6 1.534, H16 1.089, H17 1.090
C6: C5 1.534, C7 1.539, H18 1.089, H19 1.092
C7: C6 1.539, B8 1.573, C11 1.533, H20 1.096
B8: C7 1.573, O9 1.364, O10 1.369
O9: B8 1.364, H21 0.959
O10: B8 1.369, H22 0.956
C11: C4 1.554, C7 1.533, H23 1.090, H24 1.092

C7 [C@@H]: H20, B8, C11 clockwise seen from C6

# CC(=O)C/C=N/C(=O)Cc1ccc(C)cc1

C1: at (1.312, 1.829, 0.774)
C2: at (1.125, 2.472, -0.569)
O3: at (1.982, 2.489, -1.422)
C4: at (-0.257, 3.069, -0.840)
C5: at (-1.126, 1.972, -1.362)
N6: at (-2.031, 1.441, -0.644)
C7: at (-2.759, 0.376, -1.222)
O8: at (-3.391, 0.493, -2.243)
C9: at (-2.719, -0.891, -0.395)
C10: at (-1.319, -1.256, 0.025)
C11: at (-0.968, -1.368, 1.366)
C12: at (0.338, -1.682, 1.737)
C13: at (1.328, -1.880, 0.779)
C14: at (2.738, -2.218, 1.172)
C15: at (0.974, -1.762, -0.566)
C16: at (-0.329, -1.462, -0.939)
H17: at (0.520, 1.099, 0.946)
H18: at (2.283, 1.348, 0.827)
H19: at (1.227, 2.587, 1.555)
H20: at (-0.140, 3.846, -1.594)
H21: at (-0.697, 3.469, 0.071)
H22: at (-0.909, 1.605, -2.367)
H23: at (-3.337, -0.724, 0.489)
H24: at (-3.181, -1.677, -0.990)
H25: at (-1.716, -1.203, 2.130)
H26: at (0.590, -1.761, 2.786)
H27: at (2.938, -3.280, 1.024)
H28: at (3.456, -1.663, 0.570)
H29: at (2.920, -1.988, 2.220)
H30: at (1.727, -1.905, -1.331)
H31: at (-0.580, -1.379, -1.989)

Bonds of each atom but hydrogen, with their lengths:
C1: C2 1.501, H17 1.091, H18 1.085, H19 1.092
C2: C1 1.501, O3 1.209, C4 1.530
O3: C2 1.209
C4: C2 1.530, C5 1.494, H20 1.089, H21 1.088
C5: C4 1.494, N6 1.271, H22 1.092
N6: C5 1.271, C7 1.414
C7: N6 1.414, O8 1.206, C9 1.514
O8: C7 1.206
C9: C7 1.514, C10 1.507, H23 1.091, H24 1.089
C10: C9 1.507, C11 1.391, C16 1.397
C11: C10 1.391, C12 1.394, H25 1.082
C12: C11 1.394, C13 1.392, H26 1.082
C13: C12 1.392, C14 1.502, C15 1.396
C14: C13 1.502, H27 1.091, H28 1.089, H29 1.088
C15: C13 1.396, C16 1.388, H30 1.083
C16: C10 1.397, C15 1.388, H31 1.083

C5=N6 E: C4 and C7 on opposite sides

# C[C@@H](F)c1ccc(C#N)cc1

C1: at (-0.864, 0.431, -2.624)
C2: at (-0.584, 1.314, -1.428)
F3: at (-1.751, 2.002, -1.116)
C4: at (-0.128, 0.531, -0.227)
C5: at (1.183, 0.057, -0.180)
C6: at (1.621, -0.705, 0.892)
C7: at (0.739, -0.993, 1.936)
C8: at (1.186, -1.774, 3.052)
N9: at (1.549, -2.405, 3.953)
C10: at (-0.571, -0.515, 1.898)
C11: at (-1.000, 0.243, 0.818)
H12: at (-1.206, 1.036, -3.460)
H13: at (-1.631, -0.299, -2.372)
H14: at (0.040, -0.100, -2.916)
H15: at (0.163, 2.070, -1.676)
H16: at (1.870, 0.289, -0.984)
H17: at (2.636, -1.072, 0.930)
H18: at (-1.242, -0.737, 2.715)
H19: at (-2.009, 0.625, 0.790)

Bonds of each atom but hydrogen, with their lengths:
C1: C2 1.513, H12 1.087, H13 1.088, H14 1.088
C2: C1 1.513, F3 1.390, C4 1.504, H15 1.091
F3: C2 1.390
C4: C2 1.504, C5 1.395, C11 1.391
C5: C4 1.395, C6 1.386, H16 1.083
C6: C5 1.386, C7 1.397, H17 1.080
C7: C6 1.397, C8 1.434, C10 1.395
C8: C7 1.434, N9 1.158
N9: C8 1.158
C10: C7 1.395, C11 1.387, H18 1.080
C11: C4 1.391, C10 1.387, H19 1.079

C2 [C@@H]: H15, F3, C4 clockwise seen from C1

# CC(C)CSC(=O)CCC#N

C1: at (2.922, 0.622, -0.071)
C2: at (1.728, 0.737, 0.866)
C3: at (2.125, 1.419, 2.170)
C4: at (1.129, -0.628, 1.184)
S5: at (0.396, -1.465, -0.240)
C6: at (-1.180, -0.667, -0.258)
O7: at (-1.509, 0.191, 0.527)
C8: at (-2.093, -1.180, -1.352)
C9: at (-3.290, -0.253, -1.538)
C10: at (-4.186, -0.758, -2.576)
N11: at (-4.873, -1.183, -3.403)
H12: at (3.718, 0.039, 0.396)
H13: at (2.652, 0.138, -1.010)
H14: at (3.325, 1.609, -0.303)
H15: at (0.950, 1.335, 0.385)
H16: at (2.549, 2.404, 1.976)
H17: at (2.879, 0.830, 2.696)
H18: at (1.266, 1.541, 2.830)
H19: at (1.897, -1.308, 1.555)
H20: at (0.344, -0.544, 1.934)
H21: at (-2.424, -2.181, -1.073)
H22: at (-1.527, -1.283, -2.278)
H23: at (-3.841, -0.157, -0.605)
H24: at (-2.958, 0.747, -1.814)

Bonds of each atom but hydrogen, with their lengths:
C1: C2 1.522, H12 1.092, H13 1.090, H14 1.091
C2: C1 1.522, C3 1.524, C4 1.524, H15 1.093
C3: C2 1.524, H16 1.090, H17 1.092, H18 1.090
C4: C2 1.524, S5 1.807, H19 1.091, H20 1.089
S5: C4 1.807, C6 1.767
C6: S5 1.767, O7 1.209, C8 1.514
O7: C6 1.209
C8: C6 1.514, C9 1.525, H21 1.091, H22 1.090
C9: C8 1.525, C10 1.461, H23 1.088, H24 1.089
C10: C9 1.461, N11 1.156
N11: C10 1.156

# C=C[C@@H](OC/C=C\C(F)(F)F)c1ccncc1

C1: at (1.469, -1.155, -1.871)
C2: at (1.596, -0.679, -0.635)
C3: at (0.523, 0.097, 0.072)
O4: at (0.155, -0.552, 1.283)
C5: at (-0.695, -1.667, 1.068)
C6: at (-2.100, -1.199, 0.817)
C7: at (-2.944, -1.628, -0.118)
C8: at (-2.612, -2.688, -1.121)
F9: at (-2.099, -3.792, -0.561)
F10: at (-3.702, -3.058, -1.798)
F11: at (-1.711, -2.265, -2.026)
C12: at (0.993, 1.492, 0.405)
C13: at (1.311, 2.376, -0.622)
C14: at (1.745, 3.654, -0.301)
N15: at (1.890, 4.098, 0.951)
C16: at (1.587, 3.239, 1.926)
C17: at (1.137, 1.939, 1.711)
H18: at (0.558, -1.010, -2.436)
H19: at (2.270, -1.701, -2.350)
H20: at (2.507, -0.834, -0.067)
H21: at (-0.351, 0.174, -0.587)
H22: at (-0.668, -2.244, 1.992)
H23: at (-0.317, -2.296, 0.262)
H24: at (-2.435, -0.414, 1.486)
H25: at (-3.938, -1.219, -0.209)
H26: at (1.228, 2.074, -1.658)
H27: at (1.993, 4.357, -1.087)
H28: at (1.709, 3.608, 2.936)
H29: at (0.901, 1.293, 2.542)

Bonds of each atom but hydrogen, with their lengths:
C1: C2 1.331, H18 1.082, H19 1.081
C2: C1 1.331, C3 1.501, H20 1.085
C3: C2 1.501, O4 1.422, C12 1.509, H21 1.097
O4: C3 1.422, C5 1.418
C5: O4 1.418, C6 1.502, H22 1.090, H23 1.090
C6: C5 1.502, C7 1.331, H24 1.084
C7: C6 1.331, C8 1.497, H25 1.079
C8: C7 1.497, F9 1.340, F10 1.335, F11 1.345
F9: C8 1.340
F10: C8 1.335
F11: C8 1.345
C12: C3 1.509, C13 1.392, C17 1.388
C13: C12 1.392, C14 1.387, H26 1.082
C14: C13 1.387, N15 1.336, H27 1.083
N15: C14 1.336, C16 1.334
C16: N15 1.334, C17 1.392, H28 1.082
C17: C12 1.388, C16 1.392, H29 1.079

C3 [C@@H]: H21, O4, C12 clockwise seen from C2
C6=C7 Z: C5 and C8 on the same side

# C#CC(=C=O)Cc1ccc([N+](=O)[O-])cc1

C1: at (-1.372, 3.102, -1.329)
C2: at (-0.309, 2.826, -0.824)
C3: at (0.898, 2.456, -0.174)
C4: at (2.051, 2.903, -0.647)
O5: at (3.075, 3.281, -1.036)
C6: at (0.888, 1.530, 1.030)
C7: at (0.363, 0.164, 0.673)
C8: at (1.198, -0.774, 0.064)
C9: at (0.719, -2.024, -0.297)
C10: at (-0.612, -2.317, -0.043)
N11: at (-1.129, -3.639, -0.419)
O12: at (-0.352, -4.422, -0.943)
O13: at (-2.305, -3.876, -0.182)
C14: at (-1.470, -1.410, 0.554)
C15: at (-0.970, -0.164, 0.911)
H16: at (-2.296, 3.351, -1.787)
H17: at (1.899, 1.449, 1.430)
H18: at (0.264, 1.975, 1.805)
H19: at (2.233, -0.524, -0.129)
H20: at (1.349, -2.764, -0.763)
H21: at (-2.498, -1.682, 0.730)
H22: at (-1.623, 0.562, 1.375)

Bonds of each atom but hydrogen, with their lengths:
C1: C2 1.209, H16 1.061
C2: C1 1.209, C3 1.420
C3: C2 1.420, C4 1.324, C6 1.519
C4: C3 1.324, O5 1.159
O5: C4 1.159
C6: C3 1.519, C7 1.506, H17 1.090, H18 1.090
C7: C6 1.506, C8 1.396, C15 1.393
C8: C7 1.396, C9 1.386, H19 1.082
C9: C8 1.386, C10 1.386, H20 1.078
C10: C9 1.386, N11 1.468, C14 1.384
N11: C10 1.468, O12 1.221, O13 1.223
O12: N11 1.221
O13: N11 1.223
C14: C10 1.384, C15 1.389, H21 1.078
C15: C7 1.393, C14 1.389, H22 1.081

# C/C(O)=C\CCl

C1: at (0.102, 0.637, 1.480)
C2: at (-0.052, 0.832, 0.012)
O3: at (-0.254, 2.151, -0.270)
C4: at (-0.015, -0.106, -0.944)
C5: at (0.210, -1.547, -0.701)
Cl6: at (-1.333, -2.494, -0.758)
H7: at (0.985, 1.168, 1.834)
H8: at (-0.763, 1.062, 1.987)
H9: at (0.181, -0.411, 1.748)
H10: at (-0.356, 2.255, -1.219)
H11: at (-0.188, 0.193, -1.972)
H12: at (0.838, -1.991, -1.467)
H13: at (0.644, -1.750, 0.271)

Bonds of each atom but hydrogen, with their lengths:
C1: C2 1.489, H7 1.089, H8 1.089, H9 1.085
C2: C1 1.489, O3 1.364, C4 1.340
O3: C2 1.364, H10 0.960
C4: C2 1.340, C5 1.479, H11 1.084
C5: C4 1.479, Cl6 1.811, H12 1.085, H13 1.084
Cl6: C5 1.811

C2=C4 E: O3 and C5 on opposite sides